Calculated positions (Å), a relaxed molecule. Atoms in the order of the SMILES, hydrogens last

F1: at (-0.25, -0.28, 1.81)
C2: at (-0.29, 0.75, 0.97)
F3: at (0.55, 1.68, 1.43)
F4: at (-1.52, 1.27, 1.02)
C5: at (0.06, 0.35, -0.44)
C6: at (1.03, -0.80, -0.68)
C7: at (-0.22, -1.03, -0.91)
Cl8: at (-1.44, -2.06, -1.43)
H9: at (0.02, 1.19, -1.12)
H10: at (2.06, -1.08, -0.65)

Bonds of each atom but hydrogen, with their lengths:
F1: C2 1.33
C2: F1 1.33, F3 1.33, F4 1.34, C5 1.51
F3: C2 1.33
F4: C2 1.34
C5: C2 1.51, C6 1.52, C7 1.48, H9 1.08
C6: C5 1.52, C7 1.29, H10 1.07
C7: C5 1.48, C6 1.29, Cl8 1.68
Cl8: C7 1.68

Double bond: C6=C7

SMILES: FC(F)(F)[C@H]1C=C1Cl